## Heats of reaction (calculated, isolated molecules, 298.15 K, from a machine-learned potential, ±3 kJ/mol)

| reaction | type | ΔH (kJ/mol) | Gibbs energy of reaction (kJ/mol) |
| --- | --- | --- | --- |
| CC(=O)OC1CCN(C(N)=O)C1 ⇌ CC(=O)OC1CCN(C#N)C1 + O (water) | reverse of the addition of water to the C≡N bond | 131.3 | 83.4 |
| CC(=O)O (acetic acid) + N#CN1CCC(O)C1 ⇌ CC(=O)OC1CCN(C#N)C1 + O (water) | reverse of the hydrolysis of the C(=O)-O bond | -16.2 | -9.4 |
| CC (ethane) + N#CN1CCC(OC=O)C1 ⇌ CC(=O)OC1CCN(C#N)C1 + C (methane) | reverse of the exchange of groups with methane | -43.9 | -42.6 |
| CC(=O)OC1CCN(C#N)C1Cl + Cl (hydrogen chloride) ⇌ CC(=O)OC1CCN(C#N)C1 + ClCl (chlorine) | reverse of the chlorination of a saturated carbon | 129.5 | 128.5 |
| CC(=O)OC1(Cl)CCN(C#N)C1 + Cl (hydrogen chloride) ⇌ CC(=O)OC1CCN(C#N)C1 + ClCl (chlorine) | reverse of the chlorination of a saturated carbon | 116.3 | 112.0 |
| CC(=O)N1CCC(OC(=O)CCl)C1 + Cl (hydrogen chloride) ⇌ CC(=O)OC1CCN(C(C)=O)C1 + ClCl (chlorine) | reverse of the chlorination of a saturated carbon | 96.6 | 91.7 |
| CC (ethane) + CC(=O)N1CCC(OC=O)C1 ⇌ CC(=O)OC1CCN(C(C)=O)C1 + C (methane) | reverse of the exchange of groups with methane | -43.1 | -41.8 |
| CC(=O)OC1CCN(C(=O)CCl)C1 + Cl (hydrogen chloride) ⇌ CC(=O)OC1CCN(C(C)=O)C1 + ClCl (chlorine) | reverse of the chlorination of a saturated carbon | 105.0 | 98.9 |
| CC (ethane) + CC(=O)OC1CCN(C=O)C1 ⇌ CC(=O)OC1CCN(C(C)=O)C1 + C (methane) | reverse of the exchange of groups with methane | -35.6 | -32.9 |
| CC(=O)N1CCC(O)C1 + CC(=O)O (acetic acid) ⇌ CC(=O)OC1CCN(C(C)=O)C1 + O (water) | reverse of the hydrolysis of the C(=O)-O bond | -14.9 | -8.4 |